Calculated isomers of C4H8ClF (gas phase, 298.15 K, ±0.013 eV)

{"isomer": "CC(C)(F)CCl", "delta_h_relative_to_the_lowest_isomer_listed_ev": 0.000}
{"isomer": "CC(C)(Cl)CF", "delta_h_relative_to_the_lowest_isomer_listed_ev": 0.110}
{"isomer": "C[C@H](F)CCCl", "delta_h_relative_to_the_lowest_isomer_listed_ev": 0.145}
{"isomer": "CC(C)[C@H](F)Cl", "delta_h_relative_to_the_lowest_isomer_listed_ev": 0.156}
{"isomer": "C[C@H](Cl)CCF", "delta_h_relative_to_the_lowest_isomer_listed_ev": 0.217}
{"isomer": "CC[C@H](Cl)CF", "delta_h_relative_to_the_lowest_isomer_listed_ev": 0.277}
{"isomer": "C[C@H](CF)CCl", "delta_h_relative_to_the_lowest_isomer_listed_ev": 0.291}
{"isomer": "FCCCCCl", "delta_h_relative_to_the_lowest_isomer_listed_ev": 0.345}